Distorted molecules, computed positions (Å), relaxed positions (Å), forces (eV/Å, ±0.009) and work on the way back, half of force times distance (eV). Atoms in the order of the SMILES, hydrogens last

C=C(C)[C@](N)(O)Cc1ccc(C#N)cc1:

Positions:
C1 -2.199 -2.988 0.134
C2 -1.802 -1.931 0.784
C3 -1.941 -1.846 2.297
C4 -1.123 -0.795 0.110
N5 -1.625 0.425 0.644
O6 -1.322 -0.812 -1.352
C7 0.408 -0.883 0.278
C8 1.111 0.325 -0.200
C9 1.469 0.430 -1.553
C10 2.137 1.551 -2.070
C11 2.524 2.534 -1.221
C12 3.156 3.719 -1.724
N13 3.731 4.668 -2.122
C14 2.196 2.491 0.164
C15 1.523 1.326 0.577
H16 -2.072 -3.075 -0.952
H17 -2.686 -3.840 0.620
H18 -2.356 -2.787 2.698
H19 -2.651 -1.031 2.593
H20 -1.014 -1.604 2.798
H21 -2.625 0.530 0.587
H22 -1.200 1.270 0.130
H23 -2.254 -0.829 -1.539
H24 0.706 -1.773 -0.234
H25 0.570 -0.978 1.364
H26 1.108 -0.356 -2.259
H27 2.356 1.619 -3.125
H28 2.483 3.232 0.810
H29 1.258 1.277 1.698

Relaxed positions:
C1 -2.214 -3.004 0.119
C2 -1.808 -1.930 0.799
C3 -1.967 -1.828 2.289
C4 -1.125 -0.769 0.091
N5 -1.600 0.471 0.662
O6 -1.306 -0.840 -1.321
C7 0.398 -0.872 0.288
C8 1.144 0.323 -0.234
C9 1.453 0.436 -1.592
C10 2.123 1.548 -2.078
C11 2.494 2.571 -1.203
C12 3.185 3.725 -1.703
N13 3.740 4.656 -2.108
C14 2.194 2.472 0.156
C15 1.523 1.352 0.628
H16 -2.078 -3.084 -0.949
H17 -2.677 -3.835 0.633
H18 -2.347 -2.764 2.693
H19 -2.649 -1.025 2.562
H20 -1.017 -1.602 2.773
H21 -2.609 0.526 0.607
H22 -1.215 1.252 0.146
H23 -2.251 -0.833 -1.494
H24 0.722 -1.777 -0.225
H25 0.597 -0.991 1.351
H26 1.153 -0.351 -2.268
H27 2.361 1.632 -3.129
H28 2.487 3.264 0.828
H29 1.286 1.275 1.681

Forces:
C1 -0.841 -2.024 -1.622
C2 0.382 0.622 1.984
C3 -1.295 0.379 -0.006
C4 -0.324 0.882 -1.852
N5 1.260 2.565 -0.394
O6 1.019 -0.415 0.750
C7 -1.114 0.376 1.348
C8 0.560 -1.331 -2.931
C9 -0.657 -0.474 -1.372
C10 -0.695 -2.020 -0.512
C11 -0.012 2.026 2.047
C12 1.439 1.699 -0.790
N13 -1.150 -1.684 0.715
C14 -0.641 -3.056 -2.890
C15 0.189 2.797 4.817
H16 -0.041 0.098 0.512
H17 0.268 0.432 -0.038
H18 0.342 0.357 -0.202
H19 0.574 -0.633 -0.334
H20 0.304 -0.075 0.025
H21 -0.179 -0.288 -0.080
H22 -0.841 -1.893 1.048
H23 -0.546 -0.006 0.121
H24 0.382 -0.466 -0.243
H25 0.132 -0.187 -0.436
H26 0.482 0.712 0.672
H27 -0.002 -0.031 0.002
H28 0.548 1.599 1.417
H29 0.457 0.038 -1.754

Work:
C1 0.035
C2 0.014
C3 0.020
C4 0.029
N5 0.071
O6 0.026
C7 0.014
C8 0.060
C9 0.031
C10 0.010
C11 0.056
C12 0.018
N13 0.010
C14 0.041
C15 0.159
H16 0.000
H17 0.002
H18 0.006
H19 0.004
H20 -0.001
H21 -0.002
H22 0.032
H23 0.002
H24 0.003
H25 0.006
H26 0.010
H27 0.000
H28 0.039
H29 0.021

Sum of the work: 0.717 eV. Energy above the relaxed shape: 0.720 eV

C#C[C@H](O)S:

Positions:
C1 -1.531 -1.462 -0.525
C2 -0.565 -0.787 -0.308
C3 0.521 0.078 0.036
O4 0.936 0.050 1.328
S5 0.078 1.732 -0.670
H6 -2.346 -2.075 -0.774
H7 1.469 -0.245 -0.561
H8 0.141 0.367 1.851
H9 1.217 2.315 -0.334

Relaxed positions:
C1 -1.517 -1.487 -0.575
C2 -0.569 -0.783 -0.341
C3 0.557 0.096 -0.020
O4 0.908 0.064 1.338
S5 0.096 1.768 -0.599
H6 -2.345 -2.115 -0.789
H7 1.444 -0.223 -0.561
H8 0.148 0.368 1.844
H9 1.279 2.313 -0.295

Forces:
C1 -0.056 -0.102 -0.130
C2 -0.453 -0.258 0.217
C3 2.909 -0.045 -3.042
O4 -1.793 0.929 2.251
S5 -0.441 -0.247 0.293
H6 -0.409 -0.294 -0.071
H7 -1.678 0.449 0.870
H8 1.514 -0.583 -0.486
H9 0.409 0.151 0.096

Work:
C1 0.004
C2 -0.003
C3 0.137
O4 0.043
S5 0.002
H6 0.006
H7 0.026
H8 0.007
H9 0.014

Sum of the work: 0.236 eV. Energy above the relaxed shape: 0.247 eV